Tautomeric equilibria, calculated (gas phase, 298.15 K, machine-learned potential, ±2 kJ/mol)

{"tautomer_a": "C=CC=CC(=O)COC", "tautomer_b": "C=CC=CC(O)=COC", "delta_h_a_to_b_kj_per_mol": 17.8, "delta_g_a_to_b_kj_per_mol": 19.3}
{"tautomer_a": "C=CC=CC(=O)Cc1ccccc1", "tautomer_b": "C=CC=CC(O)=Cc1ccccc1", "delta_h_a_to_b_kj_per_mol": 20.2, "delta_g_a_to_b_kj_per_mol": 21.3}
{"tautomer_a": "C=CC=CC(=O)c1ccc(C)cc1", "tautomer_b": "C=CC=CC(O)=c1ccc(=C)cc1", "delta_h_a_to_b_kj_per_mol": 109.5, "delta_g_a_to_b_kj_per_mol": 112.6}
{"tautomer_a": "C=CC=CC(=O)c1ccc(C)cc1", "tautomer_b": "C=CC=CC(=O)C1C=CC(=C)C=C1", "delta_h_a_to_b_kj_per_mol": 124.0, "delta_g_a_to_b_kj_per_mol": 126.3}